Geometry and vibrations, calculated (isolated molecules, Å, at the energy minimum):

C[Si](C)(C)c1c(/C=N\c2nnco2)nnc(O)c1OCC/C=N\O, C13H18N6O4Si

42
C[Si](C)(C)c1c(/C=N\c2nnco2)nnc(O)c1OCC/C=N\O C13H18N6O4Si
N 3.257 -1.406 -0.835
H 3.086 1.286 -4.257
N 2.588 0.861 1.175
O -1.026 1.440 -2.395
H -1.477 -0.890 -1.440
C 2.684 0.653 -3.488
C -2.380 2.163 -0.152
H -0.304 1.163 -2.982
Si -0.529 -1.926 0.593
H -2.612 1.282 -0.744
C -1.111 2.791 -0.637
H -0.104 -4.166 -0.223
N 1.938 1.903 1.688
O 3.543 0.062 -2.630
H -1.884 -3.381 2.052
H -3.327 1.479 1.649
N 1.456 -0.464 -2.127
H -1.864 -1.725 2.670
O 0.070 2.942 2.417
C 2.701 -0.600 -1.804
H -0.682 3.610 -0.071
H -2.225 -2.456 -1.095
C 2.814 -1.293 0.356
C 0.635 1.858 1.843
H 3.215 -1.992 1.085
C 0.542 -3.295 -0.087
H -2.051 2.671 1.932
C 0.498 -0.370 0.985
C -2.345 1.818 1.328
C -1.254 -2.504 2.214
N -0.431 2.468 -1.669
H 1.347 -3.596 0.583
O -1.501 0.688 1.621
C 1.894 -0.226 0.860
H 0.807 3.535 2.614
H -0.471 -2.783 2.920
H -3.198 2.878 -0.287
C -1.861 -1.530 -0.645
H 0.970 -3.043 -1.057
C -0.158 0.755 1.460
H -2.704 -1.030 -0.171
N 1.453 0.373 -3.250

Harmonic vibrations (cm^-1): 27, 44, 51, 56, 70, 79, 89, 107, 119, 128, 130, 143, 154, 159, 178, 184, 207, 208, 222, 232, 240, 250, 292, 301, 322, 336, 340, 371, 404, 438, 460, 491, 511, 519, 572, 589, 592, 632, 649, 651, 686, 690, 698, 701, 711, 713, 725, 764, 768, 779, 794, 808, 848, 853, 865, 867, 874, 897, 904, 934, 953, 963, 974, 990, 998, 1032, 1045, 1105, 1151, 1153, 1192, 1208, 1241, 1248, 1251, 1285, 1287, 1294, 1297, 1322, 1344, 1348, 1377, 1394, 1417, 1423, 1452, 1457, 1460, 1463, 1467, 1468, 1473, 1477, 1484, 1516, 1560, 1562, 1593, 1605, 1709, 1711, 3027, 3028, 3031, 3033, 3096, 3102, 3106, 3113, 3126, 3133, 3133, 3138, 3139, 3155, 3170, 3302, 3636, 3746
Zero-point energy: 200.7 kcal/mol
Entropy at 298.15 K (vibrations below 60 cm^-1 counted as 60): 688.7 J/(mol K)
Rotational constants (GHz): 0.286, 0.223, 0.195

C[Si](C)(C)c1c(C=O)ccc2cc([N+](=O)[O-])ccc12, C14H15NO3Si

34
C[Si](C)(C)c1c(C=O)ccc2cc([N+](=O)[O-])ccc12 C14H15NO3Si
H 3.686 -1.860 0.560
C 1.669 1.180 0.478
C 0.768 0.207 0.049
H 0.870 -1.738 -2.631
H 2.006 3.131 1.335
H 1.955 -3.027 -2.112
H -0.660 -2.329 1.196
Si 1.305 -1.622 -0.197
H -1.298 -1.133 -1.107
O 3.663 0.254 -0.436
H 2.609 -1.553 1.922
H -0.820 -2.984 -0.432
H 0.333 -3.689 0.684
C -0.606 0.612 -0.031
O -5.466 1.062 -0.819
C 1.255 2.437 0.977
H -2.705 3.219 0.778
C -3.280 1.425 -0.201
H 2.569 -1.378 -2.299
C -0.067 2.777 1.000
C -1.021 1.884 0.461
C -1.593 -0.199 -0.660
H 2.638 -3.142 1.174
C 3.134 1.022 0.336
C 2.703 -2.073 0.967
H -0.395 3.731 1.390
C -2.381 2.266 0.388
C 1.714 -1.970 -1.980
N -4.687 1.835 -0.281
C -0.105 -2.745 0.354
O -4.994 2.918 0.194
H -3.642 -0.421 -1.246
H 3.743 1.713 0.943
C -2.901 0.190 -0.755

Harmonic vibrations (cm^-1): 33, 40, 57, 71, 91, 112, 138, 143, 154, 160, 168, 183, 194, 212, 219, 265, 280, 307, 320, 334, 370, 411, 434, 494, 513, 539, 542, 553, 623, 636, 665, 684, 692, 700, 712, 748, 773, 776, 783, 795, 823, 825, 852, 860, 869, 876, 911, 931, 967, 982, 994, 1014, 1031, 1113, 1152, 1176, 1210, 1223, 1279, 1286, 1292, 1303, 1317, 1383, 1388, 1408, 1413, 1433, 1458, 1461, 1468, 1470, 1479, 1487, 1497, 1542, 1584, 1599, 1643, 1668, 1751, 2942, 3028, 3030, 3032, 3101, 3105, 3109, 3121, 3134, 3156, 3172, 3195, 3218, 3232, 3248
Zero-point energy: 163.2 kcal/mol
Entropy at 298.15 K (vibrations below 60 cm^-1 counted as 60): 592.0 J/(mol K)
Rotational constants (GHz): 0.681, 0.205, 0.169

C[Si](C)(C)c1c(Cl)cnnc1S(C)(=O)=O, C8H13ClN2O2SSi

28
C[Si](C)(C)c1c(Cl)cnnc1S(C)(=O)=O C8H13ClN2O2SSi
H -1.020 1.069 -3.277
H -1.172 -2.357 -2.709
O -1.757 -0.206 2.266
H -0.064 1.012 4.136
H 4.125 -0.895 0.557
H -1.356 2.181 3.706
N 1.602 0.160 2.286
C -0.213 -1.999 -2.330
Cl 2.738 -1.002 -1.829
C -0.422 1.716 3.395
C 2.147 -0.604 -0.256
C 3.106 -0.602 0.764
C 0.678 0.151 1.340
Si -0.533 -0.416 -1.379
S -0.863 0.858 1.922
C 0.823 -0.278 -0.002
H 0.685 1.184 -2.832
H -0.546 1.994 -1.847
H -2.383 -1.381 -0.025
C -2.275 -0.576 -0.751
O -1.248 1.830 0.936
H 0.201 -2.786 -1.698
H -2.877 -0.832 -1.627
N 2.837 -0.260 2.010
H -2.671 0.335 -0.314
H 0.457 -1.864 -3.176
C -0.327 1.102 -2.434
H 0.327 2.467 3.167

Harmonic vibrations (cm^-1): 22, 47, 88, 114, 126, 128, 154, 172, 179, 188, 194, 209, 227, 235, 243, 257, 273, 306, 328, 364, 379, 414, 459, 513, 524, 551, 592, 641, 698, 709, 715, 750, 763, 768, 790, 799, 842, 866, 878, 880, 940, 978, 982, 1048, 1118, 1174, 1187, 1213, 1284, 1288, 1296, 1304, 1355, 1366, 1408, 1448, 1453, 1458, 1463, 1465, 1468, 1474, 1482, 1516, 1564, 3029, 3031, 3035, 3069, 3109, 3113, 3116, 3124, 3140, 3171, 3173, 3204, 3204
Zero-point energy: 129.6 kcal/mol
Entropy at 298.15 K (vibrations below 60 cm^-1 counted as 60): 554.7 J/(mol K)
Rotational constants (GHz): 0.606, 0.407, 0.281

C[Si](C)(C)c1c(O)cccc1/N=C\c1ncc2ccccc2n1, C18H19N3OSi

42
C[Si](C)(C)c1c(O)cccc1/N=C\c1ncc2ccccc2n1 C18H19N3OSi
H -0.223 3.480 -2.495
C -1.567 2.953 0.987
C 0.010 2.654 -0.790
H 3.002 3.059 -2.108
C -0.796 2.133 1.793
H -1.758 3.866 -0.953
C -1.168 3.222 -0.314
C 3.305 -0.094 0.296
C 0.846 -0.359 2.542
H -3.671 -4.378 1.220
H -2.478 3.388 1.373
C 3.496 2.380 -1.416
H 2.735 -0.982 0.571
H -2.127 -3.611 3.103
N -0.744 -2.118 2.867
N 1.160 0.824 2.202
H 1.206 0.594 -3.007
C -1.701 -2.891 2.412
Si 2.337 1.034 -0.837
O 0.416 2.899 -2.078
H 4.362 1.944 -1.918
C 0.826 1.818 -0.018
N -0.566 -1.064 0.722
C 0.378 1.569 1.288
C -0.233 -1.213 1.981
H -3.264 -2.490 -2.610
H -4.359 -4.154 -1.144
C -3.200 -3.652 0.570
H 2.594 -0.478 -2.778
H 4.194 -0.424 -0.248
H 3.626 0.402 1.210
C -2.176 -2.824 1.083
C -2.950 -2.573 -1.579
C -1.955 -1.758 -1.102
H -1.082 1.926 2.815
C -1.551 -1.873 0.248
H 3.861 2.962 -0.568
C 1.747 -0.004 -2.277
C -3.578 -3.526 -0.741
H 1.087 -0.794 -1.914
H 1.424 -0.828 3.334
H -1.466 -1.022 -1.724

Harmonic vibrations (cm^-1): 16, 28, 29, 47, 69, 80, 112, 141, 154, 161, 168, 173, 189, 206, 216, 225, 239, 245, 255, 296, 308, 339, 359, 390, 407, 440, 453, 474, 504, 515, 523, 536, 560, 579, 614, 636, 652, 685, 687, 697, 704, 715, 725, 762, 770, 773, 776, 786, 796, 811, 829, 864, 868, 870, 876, 886, 940, 947, 969, 971, 975, 986, 992, 1010, 1032, 1074, 1136, 1141, 1157, 1174, 1196, 1216, 1256, 1259, 1274, 1281, 1282, 1286, 1295, 1317, 1323, 1372, 1402, 1416, 1438, 1454, 1461, 1463, 1465, 1472, 1475, 1483, 1492, 1500, 1527, 1605, 1617, 1623, 1640, 1665, 1708, 3025, 3025, 3028, 3102, 3103, 3105, 3130, 3131, 3132, 3134, 3150, 3164, 3180, 3187, 3191, 3203, 3204, 3211, 3840
Zero-point energy: 207.6 kcal/mol
Entropy at 298.15 K (vibrations below 60 cm^-1 counted as 60): 642.3 J/(mol K)
Rotational constants (GHz): 0.380, 0.175, 0.168